# Enthalpies of homolysis (calculated, gas phase, 298.15 K, ±2 kJ/mol)

## OC1CCC(O)CC1

bond: radicals formed; enthalpy of homolysis (kJ/mol)
C-O: [OH] + OC1CC[CH]CC1; 401.4
O-H: [O]C1CCC(O)CC1 + [H]; 442.8
C-H: O[C]1CCC(O)CC1 + [H]; 394.4
C-H: OC1[CH]CC(O)CC1 + [H]; 417.2

## CC1CC(S)OC1=O

C-C: [CH3] + O=C1[CH]CC(S)O1; 358.6
C-S: CC1C[CH]OC1=O + [SH]; 305.6
C-H: [CH2]C1CC(S)OC1=O + [H]; 428.6
C-H: C[C]1CC(S)OC1=O + [H]; 380.7
C-H: CC1[CH]C(S)OC1=O + [H]; 415.6
C-H: CC1C[C](S)OC1=O + [H]; 393.8
S-H: CC1CC([S])OC1=O + [H]; 370.1

## CS(=O)(=O)CC=NCS

C-S: [CH3] + O=[S](=O)CC=NCS; 310.1
C-S: C[S](=O)=O + [CH2]C=NCS; 254.7
C-C: [CH2]S(C)(=O)=O + [CH]=NCS; 395.0
C-N: CS(=O)(=O)CC=[N] + [CH2]S; 295.7
C-S: [CH2]N=CCS(C)(=O)=O + [SH]; 259.8
C-H: [CH2]S(=O)(=O)CC=NCS + [H]; 438.0
C-H: CS(=O)(=O)[CH]C=NCS + [H]; 388.9
C-H: CS(=O)(=O)C[C]=NCS + [H]; 416.4
C-H: CS(=O)(=O)CC=N[CH]S + [H]; 353.7
S-H: CS(=O)(=O)CC=NC[S] + [H]; 366.1

## CCC#CCO

C-C: [CH3] + [CH2]C#CCO; 329.2
C-C: [CH2]C + [C]#CCO; 520.4
C-C: [C]#CCC + [CH2]O; 498.3
C-O: [CH2]C#CCC + [OH]; 337.3
C-H: [CH2]CC#CCO + [H]; 428.2
C-H: C[CH]C#CCO + [H]; 370.0
C-H: CCC#C[CH]O + [H]; 349.9
O-H: CCC#CC[O] + [H]; 443.5

## COc1ncccc1F

C-O: [CH3] + [O]c1ncccc1F; 299.7
C-O: C[O] + Fc1[c]nccc1; 430.1
C-F: COc1[c]cccn1 + [F]; 520.4
C-H: [CH2]Oc1ncccc1F + [H]; 413.2
C-H: COc1n[c]ccc1F + [H]; 456.8
C-H: COc1nc[c]cc1F + [H]; 479.2
C-H: COc1ncc[c]c1F + [H]; 481.2

## CC(=O)C(=O)CCC=O

C-C: [CH3] + O=[C]C(=O)CCC=O; 357.8
C-C: C[C]=O + O=[C]CCC=O; 313.1
C-C: CC(=O)[C]=O + [CH2]CC=O; 356.6
C-C: [CH2]C(=O)C(C)=O + [CH2]C=O; 323.2
C-C: [CH2]CC(=O)C(C)=O + [CH]=O; 354.5
C-H: [CH2]C(=O)C(=O)CCC=O + [H]; 398.5
C-H: CC(=O)C(=O)[CH]CC=O + [H]; 387.2
C-H: CC(=O)C(=O)C[CH]C=O + [H]; 382.2
C-H: CC(=O)C(=O)CC[C]=O + [H]; 378.0